**Conformers, computed (isolated molecules, atoms numbered as in the SMILES, hydrogens last, ±0.4 kJ/mol)**

OCCc1cnc2ncccc2c1:

| conformer | shape | relative energy (kJ/mol) |
| --- | --- | --- |
| 1 | H14-O1-C2-C3 64°; O1-C2-C3-C4 -63°; C2-C3-C4-C5 -82° | 0.0 |
| 2 | H14-O1-C2-C3 -172°; O1-C2-C3-C4 67°; C2-C3-C4-C5 96° | 2.8 |
| 3 | H14-O1-C2-C3 178°; O1-C2-C3-C4 -179°; C2-C3-C4-C5 84° | 4.1 |
| 4 | H14-O1-C2-C3 173°; O1-C2-C3-C4 -66°; C2-C3-C4-C5 80° | 4.3 |
| 5 | H14-O1-C2-C3 -66°; O1-C2-C3-C4 -176°; C2-C3-C4-C5 83° | 5.5 |

OCCc1cncc(C(F)F)n1:

| conformer | shape | relative energy (kJ/mol) |
| --- | --- | --- |
| 1 | H13-O1-C2-C3 55°; O1-C2-C3-C4 -71°; C2-C3-C4-C5 -140°; C7-C8-C9-F10 79°; hydrogen bond O1-H···N12 2.09 Å | 0.0 |
| 2 | H13-O1-C2-C3 -174°; O1-C2-C3-C4 64°; C2-C3-C4-C5 -100°; C7-C8-C9-F10 67° | 4.1 |
| 3 | H13-O1-C2-C3 74°; O1-C2-C3-C4 -65°; C2-C3-C4-C5 105°; C7-C8-C9-F10 49° | 4.9 |
| 4 | H13-O1-C2-C3 -179°; O1-C2-C3-C4 179°; C2-C3-C4-C5 105°; C7-C8-C9-F10 53° | 7.5 |
| 5 | H13-O1-C2-C3 -70°; O1-C2-C3-C4 179°; C2-C3-C4-C5 107°; C7-C8-C9-F10 -64° | 8.0 |

OCCc1cncc(CN[C@@H]2OCCC[C@H]2Br)c1:

| conformer | shape | relative energy (kJ/mol) |
| --- | --- | --- |
| 1 | H19-O1-C2-C3 -63°; O1-C2-C3-C4 62°; C2-C3-C4-C5 86°; C7-C8-C9-N10 126°; C8-C9-N10-C11 179°; N10 on C11 equatorial; Br17 on C16 equatorial | 0.0 |
| 2 | H19-O1-C2-C3 -58°; O1-C2-C3-C4 63°; C2-C3-C4-C5 -98°; C7-C8-C9-N10 -166°; C8-C9-N10-C11 92°; N10 on C11 equatorial; Br17 on C16 equatorial | 3.7 |
| 3 | H19-O1-C2-C3 -66°; O1-C2-C3-C4 -179°; C2-C3-C4-C5 99°; C7-C8-C9-N10 -138°; C8-C9-N10-C11 65°; N10 on C11 equatorial; Br17 on C16 equatorial | 5.9 |
| 4 | H19-O1-C2-C3 -66°; O1-C2-C3-C4 -61°; C2-C3-C4-C5 -87°; C7-C8-C9-N10 127°; C8-C9-N10-C11 -175°; N10 on C11 equatorial; Br17 on C16 equatorial | 6.2 |
| 5 | H19-O1-C2-C3 62°; O1-C2-C3-C4 -63°; C2-C3-C4-C5 99°; C7-C8-C9-N10 82°; C8-C9-N10-C11 81°; N10 on C11 axial; Br17 on C16 axial | 6.9 |

OCCc1cncc2c1CCC2:

| conformer | shape | relative energy (kJ/mol) |
| --- | --- | --- |
| 1 | H13-O1-C2-C3 -57°; O1-C2-C3-C4 63°; C2-C3-C4-C5 -97° | 0.0 |
| 2 | H13-O1-C2-C3 60°; O1-C2-C3-C4 -63°; C2-C3-C4-C5 92° | 0.3 |
| 3 | H13-O1-C2-C3 174°; O1-C2-C3-C4 -66°; C2-C3-C4-C5 -90° | 2.6 |
| 4 | H13-O1-C2-C3 177°; O1-C2-C3-C4 179°; C2-C3-C4-C5 90° | 3.9 |
| 5 | H13-O1-C2-C3 65°; O1-C2-C3-C4 179°; C2-C3-C4-C5 -94° | 5.0 |